# Electron affinities of radicals (computed, isolated molecules, 298.15 K, ±2 kJ/mol)

{"radical": "[O]c1ccc(C(F)F)[nH]1", "anion": "[O-]c1ccc(C(F)F)[nH]1", "electron_affinity_kj_per_mol": 197}
{"radical": "O=C([CH]Cc1ccccc1)NC[N+](=O)[O-]", "anion": "O=C([CH-]Cc1ccccc1)NC[N+](=O)[O-]", "electron_affinity_kj_per_mol": 213}
{"radical": "CC(C)COc1cccc([S])c1", "anion": "CC(C)COc1cccc([S-])c1", "electron_affinity_kj_per_mol": 229}
{"radical": "OC1=CC=C(C(F)F)[N]1", "anion": "Oc1ccc(C(F)F)[n-]1", "electron_affinity_kj_per_mol": 236}
{"radical": "O=C(CCc1ccccc1)[N]C[N+](=O)[O-]", "anion": "O=C(CCc1ccccc1)[N-]C[N+](=O)[O-]", "electron_affinity_kj_per_mol": 349}